Computed reaction enthalpies from bond strengths (isolated molecules, 298.15 K, bond dissociation enthalpies in kJ/mol, machine-learned potential, ±1.8 kJ/mol)

C#CC1=NNCC1 + [H][H] (hydrogen) → C#C (acetylene) + C1=NNCC1; broken C-C in C#CC1=NNCC1 582, H-H in [H][H] (hydrogen) 435; formed C-H in C#C (acetylene) 557, C-H in C1=NNCC1 468; ΔH 1017 - 1025 = -8 kJ/mol